Enthalpies of isomers, computed (isolated molecules, 298.15 K)

**C13H13NO (±0.7 kcal/mol)**

isomer	relative enthalpy (kcal/mol)
OCNc1cccc(-c2ccccc2)c1	0.0
Oc1cccc(NCc2ccccc2)c1	2.4
NCOc1cccc(-c2ccccc2)c1	3.4
Nc1cccc(OCc2ccccc2)c1	6.0
COc1ccc(-c2cccnc2C)cc1	8.2
COCc1ncccc1-c1ccccc1	14.3
C#Cc1cccc(NC(=O)CC2CC2)c1	47.1
C#CCC(=O)Nc1cccc(C2CC2)c1	47.7

**C11H14FNS (±0.6 kcal/mol)**

isomer	relative enthalpy (kcal/mol)
F[C@H](N[C@H]1CCSC1)c1ccccc1	0.0
CS/C=C/N(C)Cc1ccc(F)cc1	25.2

**C13H9N3 (±0.7 kcal/mol)**

isomer	relative enthalpy (kcal/mol)
N#CCc1ccc(-c2ccc(C#N)cc2)[nH]1	0.0
CC#Cc1cc(-c2ccc(C#N)cc2)n[nH]1	35.6
CC#Cc1cc(-c2ccc(C#N)cc2)[nH]n1	38.6

**C12H23ClSi (±0.2 kcal/mol)**

isomer	relative enthalpy (kcal/mol)
CC[C@]12C[C@H](C)[C@H]1[C@H]([Si](C)(C)C)[C@@H]2Cl	0.0
CC[C@]12C[C@H](C)[C@H]1[C@@H]([Si](C)(C)C)[C@H]2Cl	0.2
CC[C@]12C[C@H](C)[C@@H]1[C@@H]([Si](C)(C)C)[C@@H]2Cl	50.8